Calculated heats of reaction (gas phase, 298.15 K, ±0.05 eV):

reaction	reaction enthalpy (eV)	Gibbs energy of reaction (eV)
CC(=O)N(C(=O)N1CCCOC1)c1cc[nH]c1C(=O)O + ClCl → CC(=O)N(C(=O)N1CCCOC1)c1cc(Cl)[nH]c1C(=O)O + Cl	-0.947	-0.938
CC(=O)N(C(=O)N1CCCOC1)c1cc[nH]c1C(=O)O + O → CC(=O)Nc1cc[nH]c1C(=O)O + O=C(O)N1CCCOC1	-0.491	-0.617